# Computed proton affinities (isolated molecules, 298.15 K, machine-learned potential, ±0.02 eV)

## CC(O)(O)S(C)(=O)=O

ion formed,atom,proton affinity (eV)
CC(O)(O)S(C)(=O)=[OH+],O,8.436
CC(O)([OH2+])S(C)(=O)=O,O,7.967

## CC(O)(O)c1ccc(C#N)cc1

ion formed,atom,proton affinity (eV)
CC(O)(O)c1ccc(C#[NH+])cc1,N,8.509